Computed effects of one substituent (isolated molecules, 298.15 K, machine-learned potential, ±2 kJ/mol)

**Bond dissociation enthalpy**

substituent: molecule | product | bond dissociation enthalpy (kJ/mol)
methoxy: COc1ccc([SiH3])cc1 | COc1c[c]c([SiH3])cc1 + [H] | 464.8
vinyl: C=Cc1ccc([SiH3])cc1 | C=Cc1c[c]c([SiH3])cc1 + [H] | 465.1
4-chlorophenyl: [SiH3]c1ccc(-c2ccc(Cl)cc2)cc1 | [SiH3]c1[c]cc(-c2ccc(Cl)cc2)cc1 + [H] | 465.4
H: silylbenzene ([SiH3]c1ccccc1) | [SiH3]c1[c]cccc1 + [H] | 465.8
4-nitrophenyl: O=[N+]([O-])c1ccc(-c2ccc([SiH3])cc2)cc1 | O=[N+]([O-])c1ccc(-c2c[c]c([SiH3])cc2)cc1 + [H] | 466.3
4-pyridyl: [SiH3]c1ccc(-c2ccncc2)cc1 | [SiH3]c1[c]cc(-c2ccncc2)cc1 + [H] | 466.8

carbamoyl: NC(=O)C(N)C(=O)NCCl | NC(=O)C(N)C(=O)N[CH]Cl + [H] | 394.4
acetyl: CC(=O)C(N)C(=O)NCCl | CC(=O)C(N)C(=O)N[CH]Cl + [H] | 395.0
allyl: C=CCC(N)C(=O)NCCl | C=CCC(N)C(=O)N[CH]Cl + [H] | 395.4
phenyl: NC(C(=O)NCCl)c1ccccc1 | NC(C(=O)N[CH]Cl)c1ccccc1 + [H] | 395.7
carboxy: NC(C(=O)O)C(=O)NCCl | NC(C(=O)O)C(=O)N[CH]Cl + [H] | 395.8
vinyl: C=CC(N)C(=O)NCCl | C=CC(N)C(=O)N[CH]Cl + [H] | 396.0
fluoro: NC(F)C(=O)NCCl | NC(F)C(=O)N[CH]Cl + [H] | 396.3
chloro: NC(Cl)C(=O)NCCl | NC(Cl)C(=O)N[CH]Cl + [H] | 396.7
hydroxy: NC(O)C(=O)NCCl | NC(O)C(=O)N[CH]Cl + [H] | 397.0
cyano: N#CC(N)C(=O)NCCl | N#CC(N)C(=O)N[CH]Cl + [H] | 399.1
cyclopropyl: NC(C(=O)NCCl)C1CC1 | NC(C(=O)N[CH]Cl)C1CC1 + [H] | 401.7
bromo: NC(Br)C(=O)NCCl | NC(Br)C(=O)N[CH]Cl + [H] | 403.4

**Proton affinity**

substituent: molecule | product | proton affinity (kJ/mol)
4-pyridyl: CC(=O)OC(CC(C)C)c1ccncc1 | CC(=O)[OH+]C(CC(C)C)c1ccncc1 | 766.2
H: CC(=O)OCCC(C)C | CC(=O)[OH+]CCC(C)C | 767.0
silyl: CC(=O)OC([SiH3])CC(C)C | CC(=O)[OH+]C([SiH3])CC(C)C | 771.2
isopropenyl: C=C(C)C(CC(C)C)OC(C)=O | C=C(C)C(CC(C)C)[OH+]C(C)=O | 783.8
isopropyl: CC(=O)OC(CC(C)C)C(C)C | CC(=O)[OH+]C(CC(C)C)C(C)C | 784.1
propynyl: CC#CC(CC(C)C)OC(C)=O | CC#CC(CC(C)C)[OH+]C(C)=O | 784.9